## Isomers, calculated (isolated molecules, 298.15 K)

### C10H13ClF4O3 (±1.2 kJ/mol)

isomer                                            enthalpy above the lowest of these (kJ/mol)
COC(=O)[C@@H]1CC[C@](OC(F)F)(C(F)F)[C@@H](Cl)C1   14
COC(=O)[C@@H]1CC[C@](OC(F)F)(C(F)F)[C@H](Cl)C1    11
COC(=O)[C@@H]1CC[C@@](OC(F)F)(C(F)F)[C@@H](Cl)C1  1
COC(=O)[C@@H]1CC[C@@](OC(F)F)(C(F)F)[C@H](Cl)C1   0

### C9H12O4 (±1 kJ/mol)

isomer                             enthalpy above the lowest of these (kJ/mol)
CC(=O)O[C@@H]1C[C@@H](C2CC2)OC1=O  3
CC(=O)O[C@@H]1C[C@H](C2CC2)OC1=O   0

### C5H6N2O (±1.5 kJ/mol)

isomer          enthalpy above the lowest of these (kJ/mol)
CO/N=C/C=C\C#N  240
c1nc2c(o1)CCN2  103
N#CN1CCCC1=O    3
Nc1cccn1C=O     0

### C13H11F3O2 (±1.2 kJ/mol)

isomer                               enthalpy above the lowest of these (kJ/mol)
C=C(/C=C\C(=O)OC)c1ccc(C(F)(F)F)cc1  15
C=C(/C=C/C(=O)OC)c1ccc(C(F)(F)F)cc1  0

### C14H17BrN4O5 (±1.4 kJ/mol)

isomer                                                             enthalpy above the lowest of these (kJ/mol)
CC(=O)[C@@]1(C)C[C@@H](/N=C\c2nc(Br)n[nH]2)[C@](C=O)(C(=O)O)CCO1   21
CC(=O)[C@@]1(C)C[C@@H](/N=C/c2nc(Br)n[nH]2)[C@@](C=O)(C(=O)O)CCO1  4
CC(=O)[C@@]1(C)C[C@@H](/N=C/c2nc(Br)n[nH]2)[C@](C=O)(C(=O)O)CCO1   4
CC(=O)[C@@]1(C)C[C@H](/N=C/c2nc(Br)n[nH]2)[C@](C=O)(C(=O)O)CCO1    0

### C6H11NO2 (±0.8 kJ/mol)

isomer                    enthalpy above the lowest of these (kJ/mol)
CC[C@@H]1C[C@@H](N)OC1=O  4
CC[C@@H]1C[C@H](N)OC1=O   0

### C10H12N2O3S (±1.1 kJ/mol)

isomer                             enthalpy above the lowest of these (kJ/mol)
C[S@@](=O)/C=N/OC(=O)Cc1ccc(N)cc1  8
C[S@@](=O)/C=N\OC(=O)Cc1ccc(N)cc1  0

### C12H22N4O5 (±4 kJ/mol)

isomer                                                   enthalpy above the lowest of these (kJ/mol)
COC(=O)C[C@@](C)(COCCCCO)c1noc(NN)n1                     30
O=C(O[C@@H]1N[C@@H](NCO)C[C@@H](/C=N\O)O1)[C@@H]1CCCCN1  0